Conformers, calculated (isolated molecules, atoms numbered as in the SMILES, hydrogens last, ±0.004 eV)

ON[C@](C[C@@H]1CCNC1)(c1ccccc1Br)C(F)F:

| conformer | shape | relative energy (eV) |
| --- | --- | --- |
| 1 | H20-O1-N2-C3 55°; O1-N2-C3-C4 -173°; N2-C3-C4-C5 -67°; C3-C4-C5-C6 -85°; N2-C3-C10-C11 9° | 0.000 |
| 2 | H20-O1-N2-C3 123°; O1-N2-C3-C4 -60°; N2-C3-C4-C5 -144°; C3-C4-C5-C6 -74°; N2-C3-C10-C11 -122° | 0.019 |
| 3 | H20-O1-N2-C3 123°; O1-N2-C3-C4 -60°; N2-C3-C4-C5 -74°; C3-C4-C5-C6 -176°; N2-C3-C10-C11 -11° | 0.036 |
| 4 | H20-O1-N2-C3 126°; O1-N2-C3-C4 173°; N2-C3-C4-C5 57°; C3-C4-C5-C6 -152°; N2-C3-C10-C11 -132° | 0.057 |
| 5 | H20-O1-N2-C3 113°; O1-N2-C3-C4 170°; N2-C3-C4-C5 -64°; C3-C4-C5-C6 -163°; N2-C3-C10-C11 -149° | 0.102 |

O=C1CC[C@H](C2CC2)C[C@H]1O:

| conformer | shape | relative energy (eV) |
| --- | --- | --- |
| 1 | C4-C5-C6-C7 153°; C9-C10-O11-H25 125°; hydrogen bond O11-H···O1 2.02 Å | 0.000 |
| 2 | C4-C5-C6-C7 -128°; C9-C10-O11-H25 125°; hydrogen bond O11-H···O1 2.03 Å | 0.122 |
| 3 | C4-C5-C6-C7 154°; C9-C10-O11-H25 -171° | 0.126 |
| 4 | C4-C5-C6-C7 150°; C9-C10-O11-H25 132°; hydrogen bond O11-H···O1 2.05 Å | 0.140 |
| 5 | C4-C5-C6-C7 -94°; C9-C10-O11-H25 130°; hydrogen bond O11-H···O1 2.05 Å | 0.178 |

O=C1CC[C@H](C2CC2)C[C@@H]1O:

| conformer | shape | relative energy (eV) |
| --- | --- | --- |
| 1 | C4-C5-C6-C7 83°; C9-C10-O11-H25 -125°; hydrogen bond O11-H···O1 2.03 Å | 0.000 |
| 2 | C4-C5-C6-C7 -80°; C9-C10-O11-H25 -124°; hydrogen bond O11-H···O1 2.02 Å | 0.068 |
| 3 | C4-C5-C6-C7 -45°; C9-C10-O11-H25 -124°; hydrogen bond O11-H···O1 2.03 Å | 0.078 |
| 4 | C4-C5-C6-C7 84°; C9-C10-O11-H25 -131°; hydrogen bond O11-H···O1 2.05 Å | 0.193 |
| 5 | C4-C5-C6-C7 47°; C9-C10-O11-H25 -132°; hydrogen bond O11-H···O1 2.06 Å | 0.257 |